**Enthalpies of isomers of C11H10FN, calculated (isolated molecules, 298.15 K, machine-learned potential, ±0.01 eV)**

isomer: ΔH relative to the lowest isomer listed (eV)
F/C=C/C=C/C=C/c1ccncc1: 0.000
F/C=C/C=C\C=C\c1ccncc1: 0.059
F/C=C/C=C/C=C\c1ccncc1: 0.107
F/C=C/C=C\C=C/c1ccncc1: 0.170